Computed electron affinities of radicals (isolated molecules, 298.15 K, machine-learned potential, ±2 kJ/mol)

radical	anion	electron affinity (kJ/mol)
[NH]Cc1ccncc1-c1ccccc1	[NH-]Cc1ccncc1-c1ccccc1	145
[NH]Cc1ccncc1C1CC1	[NH-]Cc1ccncc1C1CC1	126
[NH]Cc1ccncc1CN	[NH-]Cc1ccncc1CN	158
[NH]Cc1cnccc1CN	[NH-]Cc1cnccc1CN	153
NCc1ccncc1C[O]	NCc1ccncc1C[O-]	256
[NH]Cc1ccncc1F	[NH-]Cc1ccncc1F	129
[NH]Cc1ccncc1N	[NH-]Cc1ccncc1N	162
[NH]c1cnccc1CN	[NH-]c1cnccc1CN	203
NCc1ccncc1[O]	NCc1ccncc1[O-]	263
NCc1ccncc1[S]	NCc1ccncc1[S-]	273